Computed geometry (isolated molecules, Å, at the energy minimum)

22
C8H11NO2
C -1.7706 0.5743 1.0188
H 3.9395 2.2031 -1.3786
H -3.0209 -0.0352 -2.2409
H 1.5377 -1.4418 1.6009
H -1.7286 1.4670 1.6257
C 4.0259 1.1201 -1.3178
H 3.7260 0.6970 -2.2742
H -2.6244 -1.8708 -0.0087
C 3.1952 0.5982 -0.2383
C -2.9141 0.2019 0.4289
C 1.6797 -0.3707 1.7260
N -2.6365 -0.8682 -1.8146
O 0.3963 0.2736 1.7889
C 2.5034 0.1619 0.6468
C -3.1258 -1.0101 -0.4442
H 5.0716 0.8724 -1.1469
H -1.6306 -0.7584 -1.7840
H 2.1345 -0.1706 2.6917
C -0.5106 -0.1816 0.8997
O -0.2856 -1.0811 0.1254
H -4.1913 -1.2311 -0.4842
H -3.7708 0.8500 0.5794
SMILES: CC#CCOC(=O)/C=C\CN

11
C4H2ClNO3
Cl -2.9393 -1.8965 1.0990
H -1.8883 0.6717 -0.4118
O 0.7013 -1.0299 0.6127
O 0.6377 2.0182 -1.1821
C -1.4271 -1.2257 0.7128
C 1.0575 1.0481 -0.6105
H 2.8496 1.4780 -0.8500
O 2.3514 0.7621 -0.4355
N -0.3256 -1.8322 1.0799
C 0.1683 0.0306 -0.0184
C -1.1853 -0.0243 0.0039
SMILES: O=C(O)c1cc(Cl)no1

38
C12H14N8O2S2
N -0.9798 5.8976 1.8108
N 0.4306 -4.3619 -3.6763
H 0.5279 -4.0391 -6.3832
H 0.0258 3.7050 2.0607
N -1.7522 6.9313 1.7718
C -0.0952 -3.3988 -4.4589
H -0.0393 -0.4780 -1.0344
S -3.2694 6.4920 2.2540
C 0.6551 -2.3117 -0.5728
N -0.9489 3.6187 2.3111
H 1.9482 -0.4137 3.4223
C 1.9779 -0.1189 1.2814
C 0.6724 -4.0109 -2.4292
N -0.3716 -2.1506 -4.0756
H 3.2538 0.6275 2.8634
C 0.5175 -0.4921 1.0471
C -0.3926 -3.7554 -5.8756
H -1.0580 -4.6163 -5.9036
N 0.3293 -1.0399 -0.2818
H -1.4472 0.3727 1.0222
O 1.1264 -3.1089 0.2241
H 2.5907 -1.0024 1.0968
H 0.2473 -1.2798 1.7559
H -0.6980 0.5152 3.3557
H 1.0937 -4.7382 -1.7489
C -0.3760 1.2713 2.6399
N -0.1209 -1.8098 -2.8142
S 1.2783 1.8595 3.1025
C -1.4058 2.3890 2.7421
N -2.9467 4.9276 2.5248
H -0.1613 1.4735 0.5051
H -0.8502 -2.9154 -6.3869
C -0.4220 0.6912 1.2242
C 0.3876 -2.7138 -1.9928
C 2.2104 0.3630 2.7023
H 2.2705 0.6570 0.5709
C -1.6737 4.7866 2.2368
O -2.5346 2.1771 3.1082
SMILES: Cc1ncc(C(=O)N[C@H]2CCS[C@@H](C(=O)Nc3nnsn3)C2)nn1

40
C14H21N3O2
H 2.6356 1.9892 -0.9881
H 2.2667 0.3366 -2.9587
C -2.5563 -0.3709 0.4133
H 0.8993 -1.5773 -2.1706
N -3.2254 -1.5445 0.9282
C 3.7751 0.2143 -1.4313
C -1.0734 -0.4875 2.4750
H -3.5527 0.8752 1.8554
H -0.7142 1.7412 1.8279
H -4.2111 1.0236 0.2171
H 3.8611 1.6167 0.2192
H 4.5163 0.7502 -2.0245
C -3.2955 0.9089 0.7941
C -2.4729 -0.5171 -1.1032
H -2.4391 2.8934 1.1300
C 2.7329 -0.4336 -2.3364
H -3.4827 -0.5305 -1.5085
C 2.6403 -0.5113 1.2921
H -0.9693 -1.5682 2.6418
C 3.1203 1.1737 -0.4461
C 1.6598 -1.1448 -1.5192
H 3.2105 -1.1418 -3.0137
H 1.5287 1.2176 1.0098
O -0.1358 -2.0871 0.3731
H -2.2575 2.2877 -0.5104
H 4.3095 -0.5621 -0.8774
C 0.9952 -0.1873 -0.5395
N 3.1183 -1.2938 1.9974
H 2.0985 -1.9748 -0.9617
H -3.4223 -1.4676 1.9173
H -1.9879 -1.4542 -1.3746
C -0.0718 -0.8776 0.2810
H -1.9184 0.3031 -1.5595
N -0.9579 1.4020 0.9036
C 2.0367 0.4784 0.3907
O -1.1357 0.2976 3.3897
H 0.5175 0.6428 -1.0670
H -2.6639 -2.3736 0.7777
C -2.2647 1.9961 0.5406
C -1.1138 -0.0425 1.0156
SMILES: C[C@]1(N)CCN[C@]1(C=O)C(=O)[C@@H]1CCCC[C@@H]1C#N

24
C9H9ClN2O3
C -0.7474 -0.6605 1.4044
C -2.1663 0.8802 0.0319
H 2.5262 -1.4054 -0.1356
Cl -3.4428 0.8626 -3.7425
O 4.2772 -0.0656 -0.1165
C 2.5878 0.8297 1.1841
N 1.6131 -1.3093 0.2976
H -1.3774 -0.4260 2.2579
C -1.4284 -0.3001 0.1179
H -2.2552 1.5203 0.9001
O 0.4319 0.1476 1.6185
C -1.3261 -1.1189 -1.0040
H -0.7404 -2.0251 -0.9460
C -2.6718 0.4143 -2.2591
H 2.4611 1.6174 0.4456
H -3.3624 2.1593 -1.2244
H -0.4661 -1.7100 1.4251
C -1.9492 -0.7689 -2.1963
H 2.5206 1.2263 2.1899
N 3.9623 0.2924 1.0108
C 1.5399 -0.2431 0.9668
C -2.7892 1.2471 -1.1532
H -1.8729 -1.3993 -3.0696
O 4.6754 0.2350 1.9967
SMILES: N=C(C[N+](=O)[O-])OCc1ccc(Cl)cc1